# Computed reaction thermochemistry (gas phase, 298.15 K, ±0.03 eV)

| reaction | ΔH (eV) |
| --- | --- |
| CCCC#CCc1ccccc1 + [H][H] (hydrogen) -> CCCC=CCc1ccccc1 | -1.719 |
| CCCC#CCc1ccccc1 + ClCl (chlorine) -> CC(Cl)CC#CCc1ccccc1 + Cl (hydrogen chloride) | -1.382 |
| CCCC#CCc1ccccc1 + O[N+](=O)[O-] (nitric acid) -> CCCC#CCc1ccccc1[N+](=O)[O-] + O (water) | -1.274 |
| CCCC#CCc1ccccc1 + ClCl (chlorine) -> CCCC#CCc1cccc(Cl)c1 + Cl (hydrogen chloride) | -1.286 |
| CCCC#CCc1ccccc1 + O[N+](=O)[O-] (nitric acid) -> CCCC#CCc1cccc([N+](=O)[O-])c1 + O (water) | -1.332 |
| CCCC#CCc1ccccc1 + C (methane) -> C#CCc1ccccc1 (propargylbenzene) + CCCC (butane) | 0.300 |
| CCCC#CCc1ccccc1 + C (methane) -> CC#CCc1ccccc1 + CCC (propane) | 0.122 |
| CCCC#CCc1ccccc1 + ClCl (chlorine) -> ClCCCC#CCc1ccccc1 + Cl (hydrogen chloride) | -1.255 |
| CCCC#CP(C)C + ClCl (chlorine) -> CP(C)C#CCCCCl + Cl (hydrogen chloride) | -1.263 |
| CCCC#CP(C)C + C (methane) -> CC#CP(C)C + CCC (propane) | 0.119 |
| CCCC#CP(C)C + [H][H] (hydrogen) -> CCCC=CP(C)C | -1.547 |
| CCCC#CP(C)C + C (methane) -> C#CP(C)C (dimethylphosphinoacetylene) + CCCC (butane) | 0.333 |
| CCCC#CP(C)C + ClCl (chlorine) -> CC(Cl)CC#CP(C)C + Cl (hydrogen chloride) | -1.363 |
| CN(C)CC#CCC#N + C (methane) -> CC#CCN(C)C + CC#N (acetonitrile) | -0.126 |
| CN(C)CC#CCC#N + O (water) -> CN(C)CC#CCC(N)=O | -0.944 |
| CN(C)CC#CCC#N + ClCl (chlorine) -> CN(CCl)CC#CCC#N + Cl (hydrogen chloride) | -1.434 |
| CN(C)CC#CCC#N + ClCl (chlorine) -> CN(C)CC#CC(Cl)C#N + Cl (hydrogen chloride) | -0.903 |
| CN(C)CC#CCC#N + C (methane) -> C#CCN(C)C + CCC#N | 0.083 |
| CN(C)CC#CCC#N + [H][H] (hydrogen) -> CN(C)CC=CCC#N | -1.865 |